Calculated geometry (isolated molecules, Å, at the energy minimum)

27
C9H16N2
H -2.8322 -2.1625 1.9879
H -0.0617 -0.3772 -2.1704
H 2.8873 0.3000 0.3771
H 3.8705 -0.6062 -1.7115
H 2.2453 -0.5516 -2.5284
H -2.2767 -0.6165 3.7797
C -0.7808 1.5350 -1.7151
N 0.6050 -1.0203 0.3925
C -0.0500 0.4507 -1.4688
H -0.6847 -2.4262 1.1939
H -3.7838 -0.8632 1.3036
H -1.6387 0.4733 0.9228
C 2.8181 1.3526 -1.5531
C 0.8070 0.2705 -0.2428
C 2.2898 0.4089 -0.5181
H -0.8004 2.3645 -1.0188
H 1.1042 -1.7706 -0.0556
H -1.3805 1.6232 -2.6093
C -0.6226 -1.3766 0.9283
H 3.7285 1.8852 -1.3269
C -1.6654 -0.5759 1.1904
H -3.2932 0.4753 3.1596
H 0.5271 1.0400 0.4833
C 2.9034 -0.1332 -1.7815
C -2.8906 -1.0767 1.8930
H 2.0973 1.8974 -2.1436
N -3.1224 -0.5199 3.2317

Structure: C=C[C@@H](N/C=C/CN)C1CC1

22
C6H11N3O2
H -2.6357 2.8159 0.4098
N 1.3462 -2.9787 -1.9559
H -0.2532 -0.6833 -1.2964
H -0.7512 1.9547 2.6792
H 2.4565 0.0391 -0.0429
O -0.6741 -0.9797 2.0914
H 0.3971 -3.1630 -2.2545
H 1.4781 -1.2611 -3.1007
H -2.5446 3.5241 2.1151
O -2.2439 -0.8181 0.5991
H 1.1661 1.0248 1.5892
H 2.6944 -1.3968 -1.8510
C -0.6743 0.9602 0.7241
C 1.6341 -1.5476 -2.0598
N 0.7300 0.9379 0.6861
C -2.1782 2.8136 1.3895
N -1.2471 -0.4187 1.1751
H 1.3949 -3.2626 -0.9854
C 1.3837 0.0601 -0.1855
C -1.2001 1.9659 1.6929
C 0.8217 -0.6727 -1.1517
H -1.1005 1.0861 -0.2677

Structure: C=C[C@@H](N/C=C/CN)[N+](=O)[O-]